Conformers of c1ccc2c3c(cnc2c1)CCNCC3, calculated (gas phase, atoms numbered as in the SMILES, hydrogens last, ±0.004 eV)

| conformer | shape | energy above the lowest (eV) |
| --- | --- | --- |
| 1 | differs in other angles | 0.000 |
| 2 | differs in other angles | 0.134 |
| 3 | differs in other angles | 0.163 |